Vibrations (calculated, gas phase, harmonic):

FC(F)(F)c1c[nH]c(Br)c1, C5H3BrF3N

Vibrational wavenumbers, cm⁻¹: 26, 97, 119, 208, 257, 280, 405, 419, 467, 494, 555, 592, 634, 686, 748, 784, 825, 946, 958, 1076, 1132, 1174, 1190, 1199, 1251, 1378, 1439, 1467, 1518, 1630, 3278, 3287, 3681
Zero-point energy: 48.9 kcal/mol
Entropy at 298.15 K (vibrations below 60 cm^-1 counted as 60): 400.5 J/(mol K)
Rotational constants (GHz): 2.895, 0.373, 0.350

NS(=O)(=O)CO[C@@H]1C[C@@H]2CCCC[C@@H]2CS1, C10H19NO3S2

Vibrational wavenumbers, cm⁻¹: 25, 42, 52, 90, 111, 159, 167, 197, 218, 256, 260, 295, 319, 337, 358, 366, 390, 411, 436, 456, 482, 492, 527, 561, 584, 639, 648, 736, 753, 768, 794, 815, 835, 861, 896, 909, 918, 940, 955, 972, 1001, 1008, 1031, 1059, 1092, 1098, 1112, 1116, 1128, 1137, 1162, 1190, 1196, 1208, 1248, 1264, 1268, 1285, 1299, 1307, 1333, 1341, 1348, 1362, 1373, 1378, 1384, 1386, 1393, 1405, 1418, 1419, 1469, 1470, 1475, 1488, 1496, 1499, 1511, 1590, 2994, 3013, 3015, 3026, 3028, 3032, 3043, 3056, 3058, 3061, 3064, 3075, 3079, 3082, 3097, 3112, 3125, 3534, 3647
Zero-point energy: 187.2 kcal/mol
Entropy at 298.15 K (vibrations below 60 cm^-1 counted as 60): 526.6 J/(mol K)
Rotational constants (GHz): 0.877, 0.234, 0.211

NCCC=C=COC(F)(F)F, C6H8F3NO

Vibrational wavenumbers, cm⁻¹: 25, 36, 61, 107, 120, 173, 217, 247, 267, 328, 409, 446, 501, 521, 567, 604, 627, 754, 778, 808, 847, 885, 900, 913, 1006, 1042, 1100, 1102, 1158, 1194, 1212, 1226, 1270, 1300, 1324, 1348, 1379, 1422, 1462, 1483, 1518, 1662, 2038, 3000, 3026, 3083, 3101, 3160, 3240, 3509, 3596
Zero-point energy: 88.8 kcal/mol
Entropy at 298.15 K (vibrations below 60 cm^-1 counted as 60): 448.0 J/(mol K)
Rotational constants (GHz): 2.093, 0.549, 0.495

O=[N+]([O-])COCC1CCC1, C6H11NO3

Vibrational wavenumbers, cm⁻¹: 18, 46, 81, 110, 163, 224, 307, 321, 335, 484, 572, 575, 658, 722, 770, 778, 894, 904, 907, 934, 941, 978, 995, 1101, 1126, 1139, 1163, 1208, 1239, 1252, 1258, 1263, 1273, 1278, 1305, 1324, 1370, 1394, 1409, 1431, 1485, 1492, 1493, 1508, 1521, 1631, 3004, 3060, 3061, 3067, 3070, 3071, 3076, 3120, 3131, 3141, 3158
Zero-point energy: 110.6 kcal/mol
Entropy at 298.15 K (vibrations below 60 cm^-1 counted as 60): 416.0 J/(mol K)
Rotational constants (GHz): 3.768, 0.613, 0.575